## Conformers (calculated, isolated molecules, atoms numbered as in the SMILES, hydrogens last, ±0.4 kJ/mol)

### CN(C)c1cccc(NCC=O)c1

conformer  shape                                                                         relative energy (kJ/mol)
1          C1-N2-C4-C5 165°; C7-C8-N9-C10 19°; C8-N9-C10-C11 161°; N9-C10-C11-O12 -7°    0.0
2          C1-N2-C4-C5 162°; C7-C8-N9-C10 -162°; C8-N9-C10-C11 160°; N9-C10-C11-O12 -7°  0.5
3          C1-N2-C4-C5 19°; C7-C8-N9-C10 162°; C8-N9-C10-C11 -162°; N9-C10-C11-O12 6°    0.5
4          C1-N2-C4-C5 162°; C7-C8-N9-C10 165°; C8-N9-C10-C11 80°; N9-C10-C11-O12 -149°  3.6
5          C1-N2-C4-C5 20°; C7-C8-N9-C10 -17°; C8-N9-C10-C11 81°; N9-C10-C11-O12 -157°   6.2

### CN(C)c1cccc(NCCc2ccccc2)c1

conformer  shape                                                                                                 relative energy (kJ/mol)
1          C1-N2-C4-C5 -19°; C7-C8-N9-C10 31°; C8-N9-C10-C11 62°; N9-C10-C11-C12 59°; C10-C11-C12-C13 84°        0.0
2          C1-N2-C4-C5 165°; C7-C8-N9-C10 28°; C8-N9-C10-C11 63°; N9-C10-C11-C12 58°; C10-C11-C12-C13 86°        0.1
3          C1-N2-C4-C5 -162°; C7-C8-N9-C10 -156°; C8-N9-C10-C11 62°; N9-C10-C11-C12 58°; C10-C11-C12-C13 -91°    0.4
4          C1-N2-C4-C5 17°; C7-C8-N9-C10 -153°; C8-N9-C10-C11 62°; N9-C10-C11-C12 57°; C10-C11-C12-C13 -92°      0.5
5          C1-N2-C4-C5 -163°; C7-C8-N9-C10 -163°; C8-N9-C10-C11 176°; N9-C10-C11-C12 -60°; C10-C11-C12-C13 104°  3.6

### CN(C)c1cccc(NCCl)c1

conformer  shape                                                      relative energy (kJ/mol)
1          C1-N2-C4-C5 -166°; C7-C8-N9-C10 -175°; C8-N9-C10-Cl11 69°  0.0
2          C1-N2-C4-C5 19°; C7-C8-N9-C10 9°; C8-N9-C10-Cl11 69°       1.3
3          C1-N2-C4-C5 0°; C7-C8-N9-C10 -175°; C8-N9-C10-Cl11 68°     1.4
4          C1-N2-C4-C5 42°; C7-C8-N9-C10 -174°; C8-N9-C10-Cl11 70°    1.6

### CN(C)c1cccc(NCO)c1

conformer  shape                                                                         relative energy (kJ/mol)
1          C1-N2-C4-C5 165°; C7-C8-N9-C10 24°; C8-N9-C10-O11 64°; N9-C10-O11-H25 -60°    0.0
2          C1-N2-C4-C5 -16°; C7-C8-N9-C10 -155°; C8-N9-C10-O11 62°; N9-C10-O11-H25 -58°  0.4
3          C1-N2-C4-C5 164°; C7-C8-N9-C10 155°; C8-N9-C10-O11 84°; N9-C10-O11-H25 45°    1.2
4          C1-N2-C4-C5 164°; C7-C8-N9-C10 -26°; C8-N9-C10-O11 84°; N9-C10-O11-H25 45°    3.6

### CNc1cccc(C#N)c1

conformer  shape             relative energy (kJ/mol)
1          C1-N2-C3-C4 166°  0.0
2          C1-N2-C3-C4 -16°  0.7

### CNc1cccc(C(C)=O)c1

conformer  shape                                 relative energy (kJ/mol)
1          C1-N2-C3-C4 166°; C6-C7-C8-C9 2°      0.0
2          C1-N2-C3-C4 -17°; C6-C7-C8-C9 -3°     0.8
3          C1-N2-C3-C4 -164°; C6-C7-C8-C9 -178°  3.1